Conformers, computed (isolated molecules, atoms numbered as in the SMILES, hydrogens last, ±0.4 kJ/mol)

**CC(=O)[C@H](Nc1ccccc1)C(=O)O**

conformer: shape | relative energy (kJ/mol)
- 1: C1-C2-C4-N5 176°; C2-C4-N5-C6 144°; C4-N5-C6-C7 29°; C2-C4-C12-O13 -73°; C4-C12-O14-H25 4°; hydrogen bond N5-H···O3 2.06 Å | 0.0
- 2: C1-C2-C4-N5 3°; C2-C4-N5-C6 90°; C4-N5-C6-C7 -21°; C2-C4-C12-O13 135°; C4-C12-O14-H25 10°; hydrogen bond N5-H···O13 2.11 Å; hydrogen bond O14-H···O3 1.84 Å | 3.8
- 3: C1-C2-C4-N5 -162°; C2-C4-N5-C6 -173°; C4-N5-C6-C7 -20°; C2-C4-C12-O13 -91°; C4-C12-O14-H25 -180° | 10.4

**C[Si](C)(C)C[C@H](O)CO**

- 1: C1-Si2-C5-C6 81°; Si2-C5-C6-O7 -53°; C5-C6-O7-H22 -169°; C5-C6-C8-O9 178°; C6-C8-O9-H25 -168°; hydrogen bond O7-H···O9 2.23 Å | 0.0
- 2: C1-Si2-C5-C6 80°; Si2-C5-C6-O7 -53°; C5-C6-O7-H22 -164°; C5-C6-C8-O9 175°; C6-C8-O9-H25 75°; hydrogen bond O7-H···O9 2.24 Å | 0.6
- 3: C1-Si2-C5-C6 -164°; Si2-C5-C6-O7 -52°; C5-C6-O7-H22 -49°; C5-C6-C8-O9 180°; C6-C8-O9-H25 -43°; hydrogen bond O9-H···O7 2.26 Å | 3.3
- 4: C1-Si2-C5-C6 159°; Si2-C5-C6-O7 179°; C5-C6-O7-H22 60°; C5-C6-C8-O9 177°; C6-C8-O9-H25 -47°; hydrogen bond O9-H···O7 2.20 Å | 5.4
- 5: C1-Si2-C5-C6 -82°; Si2-C5-C6-O7 178°; C5-C6-O7-H22 38°; C5-C6-C8-O9 56°; C6-C8-O9-H25 55° | 5.5

**COC[C@H]1C(=O)NC(=O)[C@H]1Br**

- 1: C1-O2-C3-C4 -169°; O2-C3-C4-C5 -57° | 0.0
- 2: C1-O2-C3-C4 174°; O2-C3-C4-C5 175° | 0.1
- 3: C1-O2-C3-C4 -82°; O2-C3-C4-C5 175° | 9.0

**Cc1ccc([C@@H]2C=C[C@@H](CN)C=C2)cc1**

- 1: C4-C5-C6-C7 -118°; C8-C9-C10-N11 62°; C9-C10-N11-H27 58° | 0.0
- 2: C4-C5-C6-C7 -117°; C8-C9-C10-N11 -175°; C9-C10-N11-H27 168° | 5.6
- 3: C4-C5-C6-C7 63°; C8-C9-C10-N11 -174°; C9-C10-N11-H27 -64° | 5.9

**N[C@H](O)[C@H]1COCN[C@@H]1C=O**

- 1: H12-N1-C2-O3 53°; N1-C2-O3-H15 -73°; N1-C2-C4-C5 -84°; N8-C9-C10-O11 -146°; C2 on C4 equatorial; C10 on C9 equatorial; hydrogen bond O3-H···O11 1.93 Å | 0.0
- 2: H12-N1-C2-O3 67°; N1-C2-O3-H15 -67°; N1-C2-C4-C5 -173°; N8-C9-C10-O11 -67°; C2 on C4 equatorial; C10 on C9 equatorial | 3.4
- 3: H12-N1-C2-O3 54°; N1-C2-O3-H15 64°; N1-C2-C4-C5 -176°; N8-C9-C10-O11 -61°; C2 on C4 equatorial; C10 on C9 equatorial | 3.6
- 4: H12-N1-C2-O3 88°; N1-C2-O3-H15 31°; N1-C2-C4-C5 -66°; N8-C9-C10-O11 7°; C2 on C4 axial; C10 on C9 axial; hydrogen bond N1-H···N8 2.26 Å | 11.2
- 5: H12-N1-C2-O3 -159°; N1-C2-O3-H15 42°; N1-C2-C4-C5 -63°; N8-C9-C10-O11 -32°; C2 on C4 equatorial; C10 on C9 equatorial | 13.4

**N[C@H](O)[C@@H]1COCN[C@H]1C=O**

- 1: H12-N1-C2-O3 -53°; N1-C2-O3-H15 171°; N1-C2-C4-C5 65°; N8-C9-C10-O11 145°; C2 on C4 axial; C10 on C9 axial; hydrogen bond N1-H···O6 2.30 Å | 0.0
- 2: H12-N1-C2-O3 -62°; N1-C2-O3-H15 62°; N1-C2-C4-C5 67°; N8-C9-C10-O11 143°; C2 on C4 axial; C10 on C9 axial | 0.3
- 3: H12-N1-C2-O3 -154°; N1-C2-O3-H15 36°; N1-C2-C4-C5 -66°; N8-C9-C10-O11 142°; C2 on C4 axial; C10 on C9 axial | 5.4
- 4: H12-N1-C2-O3 -143°; N1-C2-O3-H15 29°; N1-C2-C4-C5 56°; N8-C9-C10-O11 143°; C2 on C4 axial; C10 on C9 axial; hydrogen bond N1-H···O6 2.21 Å | 12.0
- 5: H12-N1-C2-O3 47°; N1-C2-O3-H15 71°; N1-C2-C4-C5 -62°; N8-C9-C10-O11 -10°; C2 on C4 axial; C10 on C9 axial | 16.6